Conformers (calculated, gas phase, atoms numbered as in the SMILES, hydrogens last, ±0.004 eV):

CC(=O)[C@@H]1CC[C@H](C(N)=O)CC1

conformer	shape	ΔE (eV)
1	C1-C2-C4-C5 171°; C6-C7-C8-N9 91°; C7-C8-N9-H22 -172°; C2 on C4 axial; C8 on C7 equatorial	0.000
2	C1-C2-C4-C5 -151°; C6-C7-C8-N9 -64°; C7-C8-N9-H22 12°; C2 on C4 axial; C8 on C7 equatorial	0.036
3	C1-C2-C4-C5 -90°; C6-C7-C8-N9 -42°; C7-C8-N9-H22 -174°; hydrogen bond N9-H···O3 2.04 Å	0.146
4	C1-C2-C4-C5 -63°; C6-C7-C8-N9 173°; C7-C8-N9-H22 170°	0.179

CC(=O)[C@@H]1CC[C@@H](C(N)=O)CC1

conformer	shape	ΔE (eV)
1	C1-C2-C4-C5 -150°; C6-C7-C8-N9 -110°; C7-C8-N9-H22 178°; C2 on C4 equatorial; C8 on C7 equatorial	0.000
2	C1-C2-C4-C5 -178°; C6-C7-C8-N9 3°; C7-C8-N9-H22 -7°; C2 on C4 equatorial; C8 on C7 equatorial	0.049
3	C1-C2-C4-C5 45°; C6-C7-C8-N9 63°; C7-C8-N9-H22 179°; C2 on C4 equatorial; C8 on C7 equatorial	0.110
4	C1-C2-C4-C5 -85°; C6-C7-C8-N9 -157°; C7-C8-N9-H22 -175°	0.222

CC(=O)COC(=O)NCCl

conformer	shape	ΔE (eV)
1	C1-C2-C4-O5 171°; C2-C4-O5-C6 -71°; C4-O5-C6-O7 -8°; O5-C6-N8-C9 166°; C6-N8-C9-Cl10 -85°	0.000
2	C1-C2-C4-O5 3°; C2-C4-O5-C6 -83°; C4-O5-C6-O7 1°; O5-C6-N8-C9 -16°; C6-N8-C9-Cl10 -76°	0.039
3	C1-C2-C4-O5 -172°; C2-C4-O5-C6 73°; C4-O5-C6-O7 8°; O5-C6-N8-C9 -11°; C6-N8-C9-Cl10 -80°	0.046
4	C1-C2-C4-O5 -2°; C2-C4-O5-C6 -80°; C4-O5-C6-O7 4°; O5-C6-N8-C9 19°; C6-N8-C9-Cl10 75°	0.067
5	C1-C2-C4-O5 179°; C2-C4-O5-C6 175°; C4-O5-C6-O7 -1°; O5-C6-N8-C9 -18°; C6-N8-C9-Cl10 -78°	0.125

CC(=O)Oc1cocc1C1CC1

conformer	shape	ΔE (eV)
1	C1-C2-O4-C5 180°; C2-O4-C5-C6 2°; C8-C9-C10-C11 -92°	0.000
2	C1-C2-O4-C5 180°; C2-O4-C5-C6 0°; C8-C9-C10-C11 144°	0.007
3	C1-C2-O4-C5 -175°; C2-O4-C5-C6 -105°; C8-C9-C10-C11 27°	0.043
4	C1-C2-O4-C5 7°; C2-O4-C5-C6 -103°; C8-C9-C10-C11 4°	0.208